## Calculated isomers (isolated molecules, 298.15 K)

### C5H15NSi2 (±0.4 kcal/mol)

isomer	ΔH relative to the lowest isomer listed (kcal/mol)
C[Si](C)(C)C/N=C/[SiH3]	8.9
C[Si](C)(C)[C@H]1C[N@]1[SiH3]	6.3
C[Si](C)(C)C(=N)C[SiH3]	0.0

### C11H11ClN2O2 (±0.3 kcal/mol)

isomer	ΔH relative to the lowest isomer listed (kcal/mol)
Nc1ccc([C@H]2C(=O)NC(=O)[C@H]2CCl)cc1	1.5
Nc1ccc([C@H]2C(=O)NC(=O)[C@@H]2CCl)cc1	0.0

### C4H9FO (±0.3 kcal/mol)

isomer	ΔH relative to the lowest isomer listed (kcal/mol)
CO[C@H](C)CF	12.3
OCCCCF	4.4
C[C@H](CO)CF	2.8
CC[C@H](F)OC	2.1
CC[C@H](O)CF	0.3
C[C@H](O)CCF	0.0

### C14H13NO2 (±0.7 kcal/mol)

isomer	ΔH relative to the lowest isomer listed (kcal/mol)
O=[N+]([O-])c1ccc(C2=C[C@H]3C=CC[C@@H]2C3)cc1	59.3
C#CC[C@H](O)CC(=O)Cc1ccc(C#N)cc1	23.6
N#Cc1ccc([C@H]2CC[C@@H]([C@@H]3CO3)C2=O)cc1	10.4
Nc1ccc([C@H]2O[C@@H]2Oc2ccccc2)cc1	7.5
O=C(Cc1ccco1)/N=C/Cc1ccccc1	1.7
N#Cc1ccc(C[C@H](CO)c2ccco2)cc1	0.0